Calculated conformers (gas phase, atoms numbered as in the SMILES, hydrogens last, ±0.4 kJ/mol)

C(#Cc1nccs1)/C=N\c1ccccc1OCc1cccnc1

| conformer | shape | relative energy (kJ/mol) |
| --- | --- | --- |
| 1 | C8-N9-C10-C11 -127°; C14-C15-O16-C17 29°; C15-O16-C17-C18 159°; O16-C17-C18-C19 -165° | 0.00 |
| 2 | C8-N9-C10-C11 122°; C14-C15-O16-C17 -22°; C15-O16-C17-C18 84°; O16-C17-C18-C19 24° | 4.82 |
| 3 | C8-N9-C10-C11 121°; C14-C15-O16-C17 119°; C15-O16-C17-C18 143°; O16-C17-C18-C19 37° | 14.49 |

CSCOC[Si](C)(C)C

| conformer | shape | relative energy (kJ/mol) |
| --- | --- | --- |
| 1 | C1-S2-C3-O4 -64°; S2-C3-O4-C5 -72°; C3-O4-C5-Si6 173°; O4-C5-Si6-C7 178° | 0.00 |
| 2 | C1-S2-C3-O4 -68°; S2-C3-O4-C5 176°; C3-O4-C5-Si6 178°; O4-C5-Si6-C7 -62° | 8.59 |
| 3 | C1-S2-C3-O4 -67°; S2-C3-O4-C5 178°; C3-O4-C5-Si6 -178°; O4-C5-Si6-C7 -178° | 8.68 |
| 4 | C1-S2-C3-O4 -101°; S2-C3-O4-C5 65°; C3-O4-C5-Si6 178°; O4-C5-Si6-C7 -58° | 8.87 |
| 5 | C1-S2-C3-O4 -62°; S2-C3-O4-C5 -72°; C3-O4-C5-Si6 -102°; O4-C5-Si6-C7 60° | 9.49 |

CCCC(=O)C[C@@H](O)[C@H]1CO1

| conformer | shape | relative energy (kJ/mol) |
| --- | --- | --- |
| 1 | C1-C2-C3-C4 -70°; C2-C3-C4-O5 -16°; C3-C4-C6-C7 167°; C4-C6-C7-O8 61°; C6-C7-O8-H22 -58°; hydrogen bond O8-H···O5 2.02 Å | 0.00 |
| 2 | C1-C2-C3-C4 -70°; C2-C3-C4-O5 -14°; C3-C4-C6-C7 173°; C4-C6-C7-O8 168°; C6-C7-O8-H22 77°; hydrogen bond O8-H···O11 2.22 Å | 0.60 |
| 3 | C1-C2-C3-C4 -70°; C2-C3-C4-O5 -15°; C3-C4-C6-C7 166°; C4-C6-C7-O8 170°; C6-C7-O8-H22 176° | 2.81 |
| 4 | C1-C2-C3-C4 70°; C2-C3-C4-O5 15°; C3-C4-C6-C7 -177°; C4-C6-C7-O8 168°; C6-C7-O8-H22 174° | 3.42 |
| 5 | C1-C2-C3-C4 177°; C2-C3-C4-O5 -112°; C3-C4-C6-C7 174°; C4-C6-C7-O8 168°; C6-C7-O8-H22 78°; hydrogen bond O8-H···O11 2.20 Å | 4.92 |

C=C(O)[C@@]12NOC[C@@H]1CCCOC[C@@H]2OC(=O)c1cncnc1O

| conformer | shape | relative energy (kJ/mol) |
| --- | --- | --- |
| 1 | C1-C2-O3-H27 -3°; C1-C2-C4-N5 -10°; C13-C14-O15-C16 95°; C14-O15-C16-O17 -6°; O15-C16-C18-C19 -3°; hydrogen bond O24-H···O17 1.76 Å | 0.00 |
| 2 | C1-C2-O3-H27 5°; C1-C2-C4-N5 -163°; C13-C14-O15-C16 101°; C14-O15-C16-O17 -5°; O15-C16-C18-C19 -3°; hydrogen bond O24-H···O17 1.77 Å | 5.76 |
| 3 | C1-C2-O3-H27 5°; C1-C2-C4-N5 -163°; C13-C14-O15-C16 92°; C14-O15-C16-O17 -4°; O15-C16-C18-C19 -4°; hydrogen bond O24-H···O17 1.76 Å | 9.43 |
| 4 | C1-C2-O3-H27 114°; C1-C2-C4-N5 -9°; C13-C14-O15-C16 133°; C14-O15-C16-O17 1°; O15-C16-C18-C19 0°; hydrogen bond O3-H···O17 1.87 Å; hydrogen bond O24-H···O17 1.78 Å | 12.79 |
| 5 | C1-C2-O3-H27 10°; C1-C2-C4-N5 6°; C13-C14-O15-C16 130°; C14-O15-C16-O17 -15°; O15-C16-C18-C19 156° | 16.27 |

C=C(O)[C@@]12NOC[C@@H]1CCCOC[C@H]2OC(=O)c1cncnc1O

| conformer | shape | relative energy (kJ/mol) |
| --- | --- | --- |
| 1 | C1-C2-O3-H27 167°; C1-C2-C4-N5 11°; C13-C14-O15-C16 -90°; C14-O15-C16-O17 8°; O15-C16-C18-C19 -159°; hydrogen bond O3-H···O12 1.82 Å | 0.00 |
| 2 | C1-C2-O3-H27 -1°; C1-C2-C4-N5 9°; C13-C14-O15-C16 -132°; C14-O15-C16-O17 4°; O15-C16-C18-C19 3°; hydrogen bond O24-H···O17 1.77 Å | 3.76 |
| 3 | C1-C2-O3-H27 165°; C1-C2-C4-N5 -152°; C13-C14-O15-C16 45°; C14-O15-C16-O17 -9°; O15-C16-C18-C19 -1°; hydrogen bond O24-H···O17 1.76 Å | 9.40 |
| 4 | C1-C2-O3-H27 161°; C1-C2-C4-N5 -148°; C13-C14-O15-C16 -78°; C14-O15-C16-O17 0°; O15-C16-C18-C19 2°; hydrogen bond O24-H···O17 1.77 Å | 17.56 |

C=C(O)[C@@]12NOC[C@H]1CCCOC[C@@H]2OC(=O)c1cncnc1O

| conformer | shape | relative energy (kJ/mol) |
| --- | --- | --- |
| 1 | C1-C2-O3-H27 -156°; C1-C2-C4-N5 117°; C13-C14-O15-C16 143°; C14-O15-C16-O17 -8°; O15-C16-C18-C19 -1°; hydrogen bond O3-H···O6 1.81 Å; hydrogen bond O24-H···O17 1.76 Å | 0.00 |
| 2 | C1-C2-O3-H27 -160°; C1-C2-C4-N5 119°; C13-C14-O15-C16 137°; C14-O15-C16-O17 -10°; O15-C16-C18-C19 -2°; hydrogen bond O3-H···O6 1.79 Å; hydrogen bond O24-H···O17 1.76 Å | 8.39 |
| 3 | C1-C2-O3-H27 -164°; C1-C2-C4-N5 -16°; C13-C14-O15-C16 100°; C14-O15-C16-O17 -8°; O15-C16-C18-C19 -6°; hydrogen bond O3-H···O12 1.73 Å; hydrogen bond O24-H···O17 1.76 Å | 13.92 |
| 4 | C1-C2-O3-H27 5°; C1-C2-C4-N5 10°; C13-C14-O15-C16 125°; C14-O15-C16-O17 -8°; O15-C16-C18-C19 -6°; hydrogen bond O24-H···O17 1.76 Å | 24.42 |
| 5 | C1-C2-O3-H27 9°; C1-C2-C4-N5 5°; C13-C14-O15-C16 127°; C14-O15-C16-O17 -9°; O15-C16-C18-C19 -5°; hydrogen bond O24-H···O17 1.76 Å | 27.88 |